## Calculated dissociation curves (isolated molecules, molecules kept rigid in the shapes that they have in contact, zero with the same shapes far apart, from a machine-learned potential, ±0.4 kJ/mol)

### [NH4+] and Clc1ccccc1, H···C

{"distance_angstrom": 1.85, "energy_kj_per_mol": -45.2}
{"distance_angstrom": 2.05, "energy_kj_per_mol": -64.2}
{"distance_angstrom": 2.25, "energy_kj_per_mol": -68.8}
{"distance_angstrom": 2.45, "energy_kj_per_mol": -66.0}
{"distance_angstrom": 2.65, "energy_kj_per_mol": -60.1}
{"distance_angstrom": 2.95, "energy_kj_per_mol": -49.7}
{"distance_angstrom": 3.25, "energy_kj_per_mol": -40.2}
{"distance_angstrom": 3.75, "energy_kj_per_mol": -28.1}
{"distance_angstrom": 4.25, "energy_kj_per_mol": -19.9}
{"distance_angstrom": 5.25, "energy_kj_per_mol": -10.4}
{"distance_angstrom": 6.25, "energy_kj_per_mol": -5.5}
{"distance_angstrom": 8.25, "energy_kj_per_mol": -1.9}

### O[C@@H](F)CCCl and O=c1cc[nH]c(=O)[nH]1, H···O

{"distance_angstrom": 1.40, "energy_kj_per_mol": -19.9}
{"distance_angstrom": 1.60, "energy_kj_per_mol": -44.4}
{"distance_angstrom": 1.80, "energy_kj_per_mol": -49.6}
{"distance_angstrom": 2.00, "energy_kj_per_mol": -46.8}
{"distance_angstrom": 2.20, "energy_kj_per_mol": -41.1}
{"distance_angstrom": 2.50, "energy_kj_per_mol": -32.0}
{"distance_angstrom": 2.80, "energy_kj_per_mol": -24.2}
{"distance_angstrom": 3.30, "energy_kj_per_mol": -15.2}
{"distance_angstrom": 3.80, "energy_kj_per_mol": -9.8}
{"distance_angstrom": 4.80, "energy_kj_per_mol": -4.4}
{"distance_angstrom": 5.80, "energy_kj_per_mol": -2.2}
{"distance_angstrom": 7.80, "energy_kj_per_mol": -0.8}

### C#CCC=S and CO, S···H

{"distance_angstrom": 2.10, "energy_kj_per_mol": -11.8}
{"distance_angstrom": 2.30, "energy_kj_per_mol": -20.4}
{"distance_angstrom": 2.50, "energy_kj_per_mol": -22.4}
{"distance_angstrom": 2.70, "energy_kj_per_mol": -21.2}
{"distance_angstrom": 2.90, "energy_kj_per_mol": -18.7}
{"distance_angstrom": 3.20, "energy_kj_per_mol": -14.4}
{"distance_angstrom": 3.50, "energy_kj_per_mol": -10.6}
{"distance_angstrom": 4.00, "energy_kj_per_mol": -6.2}
{"distance_angstrom": 4.50, "energy_kj_per_mol": -3.7}
{"distance_angstrom": 5.50, "energy_kj_per_mol": -1.4}
{"distance_angstrom": 6.50, "energy_kj_per_mol": -0.6}
{"distance_angstrom": 8.50, "energy_kj_per_mol": -0.2}

### [SiH3]CC1CCC1 and CSC, C···S

{"distance_angstrom": 3.62, "energy_kj_per_mol": -8.2}
{"distance_angstrom": 3.82, "energy_kj_per_mol": -12.9}
{"distance_angstrom": 4.02, "energy_kj_per_mol": -14.1}
{"distance_angstrom": 4.22, "energy_kj_per_mol": -13.4}
{"distance_angstrom": 4.42, "energy_kj_per_mol": -12.0}
{"distance_angstrom": 4.72, "energy_kj_per_mol": -9.4}
{"distance_angstrom": 5.02, "energy_kj_per_mol": -7.2}
{"distance_angstrom": 5.52, "energy_kj_per_mol": -4.4}
{"distance_angstrom": 6.02, "energy_kj_per_mol": -2.8}
{"distance_angstrom": 7.02, "energy_kj_per_mol": -1.1}
{"distance_angstrom": 8.02, "energy_kj_per_mol": -0.5}
{"distance_angstrom": 10.02, "energy_kj_per_mol": -0.1}

### [O-][N+]#CCl and COC=O, Cl···O

{"distance_angstrom": 2.94, "energy_kj_per_mol": -10.6}
{"distance_angstrom": 3.14, "energy_kj_per_mol": -17.2}
{"distance_angstrom": 3.34, "energy_kj_per_mol": -18.7}
{"distance_angstrom": 3.54, "energy_kj_per_mol": -17.8}
{"distance_angstrom": 3.74, "energy_kj_per_mol": -15.8}
{"distance_angstrom": 4.04, "energy_kj_per_mol": -12.5}
{"distance_angstrom": 4.34, "energy_kj_per_mol": -9.4}
{"distance_angstrom": 4.84, "energy_kj_per_mol": -5.8}
{"distance_angstrom": 5.34, "energy_kj_per_mol": -3.5}
{"distance_angstrom": 6.34, "energy_kj_per_mol": -1.3}
{"distance_angstrom": 7.34, "energy_kj_per_mol": -0.5}
{"distance_angstrom": 9.34, "energy_kj_per_mol": 0.0}

### COC[C@@H](C)O and CF, H···F

{"distance_angstrom": 1.62, "energy_kj_per_mol": -2.3}
{"distance_angstrom": 1.82, "energy_kj_per_mol": -14.8}
{"distance_angstrom": 2.02, "energy_kj_per_mol": -17.4}
{"distance_angstrom": 2.22, "energy_kj_per_mol": -16.0}
{"distance_angstrom": 2.42, "energy_kj_per_mol": -13.4}
{"distance_angstrom": 2.72, "energy_kj_per_mol": -9.5}
{"distance_angstrom": 3.02, "energy_kj_per_mol": -6.5}
{"distance_angstrom": 3.52, "energy_kj_per_mol": -3.2}
{"distance_angstrom": 4.02, "energy_kj_per_mol": -1.6}
{"distance_angstrom": 5.02, "energy_kj_per_mol": -0.4}
{"distance_angstrom": 6.02, "energy_kj_per_mol": 0.0}
{"distance_angstrom": 8.02, "energy_kj_per_mol": 0.1}